Deprotonation enthalpies of CS(=O)C#CCC(N)=O (calculated, gas phase, 298.15 K, ±0.02 eV)

{"ion_formed": "CS(=O)C#C[CH-]C(N)=O", "atom": "C", "deprotonation_enthalpy_ev": 14.581}
{"ion_formed": "CS(=O)C#CCC([NH-])=O", "atom": "N", "deprotonation_enthalpy_ev": 15.119}
{"ion_formed": "[CH2-]S(=O)C#CCC(N)=O", "atom": "C", "deprotonation_enthalpy_ev": 15.570}